# Tautomeric equilibria, computed (isolated molecules, 298.15 K, ±0.018 eV)

{"tautomer_a": "CC(CN)CCC(N)=O", "tautomer_b": "CC(CN)CCC(=N)O", "delta_h_a_to_b_ev": 0.543, "delta_g_a_to_b_ev": 0.497, "b_at_equilibrium": "<1"}
{"tautomer_a": "CC(CN)CCC(N)=O", "tautomer_b": "CC(CN)CC=C(N)O", "delta_h_a_to_b_ev": 0.881, "delta_g_a_to_b_ev": 0.874, "b_at_equilibrium": "<1"}